Tautomers, calculated (isolated molecules, 298.15 K, ±0.5 to 1 kcal/mol)

tautomer A: tautomer B; ΔH (A to B) (kcal/mol); ΔG (A to B) (kcal/mol); B at equilibrium (%)
- NC(=O)C1CCC2CCCNC2C1: N=C(O)C1CCC2CCCNC2C1; 10.4; 11.3; <1
- NC(=O)C1CCC2CCCNC2C1: NC(O)=C1CCC2CCCNC2C1; 23.1; 23.7; <1
- NC(=O)C1CCCC(Cl)(C(N)=O)CC1C(=O)Cc1nncnc1Br: N=C(O)C1CCCC(Cl)(C(N)=O)CC1C(O)=Cc1nncnc1Br; 17.0; 16.9; <1
- NC(=O)C1CCCC(Cl)(C(N)=O)CC1C(=O)Cc1nncnc1Br: NC(=O)C1(Cl)CCCC(=C(N)O)C(C(O)=Cc2nncnc2Br)C1; 25.1; 25.0; <1
- NC(=O)C1CCCC(Cl)(C(N)=O)CC1C(=O)Cc1nncnc1Br: NC(=O)C1CCCC(Cl)(C(N)=O)CC1=C(O)Cc1nncnc1Br; 8.2; 8.3; <1
- NC(=O)C1CCCC(Cl)(C(N)=O)CC1C(=O)Cc1nncnc1Br: N=C(O)C1(Cl)CCCC(C(N)=O)C(C(O)=Cc2nncnc2Br)C1; 16.7; 16.9; <1
- NC(=O)C1CCCC1C=NO: NC(O)=C1CCCC1C=NO; 21.0; 21.0; <1
- NC(=O)C1CCCC1C=NO: N=C(O)C1CCCC1CN=O; 29.6; 29.2; <1
- NC(=O)C1CCCC1C=NO: NC(O)=C1CCCC1CN=O; 39.5; 38.8; <1
- NC(=O)C1CCCC1C=NO: N=C(O)C1CCCC1C=NO; 13.1; 14.0; <1
- NC(=O)C1CCCCC1OC(=O)c1cccc2cnccc12: NC(O)=C1CCCCC1OC(=O)c1cccc2cnccc12; 20.6; 20.8; <1
- NC(=O)C1CCCCC1OC(=O)c1cccc2cnccc12: N=C(O)C1CCCCC1OC(=O)c1cccc2cnccc12; 14.5; 14.7; <1
- NC(=O)C1CCCCC1OCc1ccoc1: NC(O)=C1CCCCC1OCc1ccoc1; 22.1; 22.7; <1
- NC(=O)C1CCCCC1OCc1ccoc1: N=C(O)C1CCCCC1OCc1ccoc1; 12.7; 13.5; <1